**Conformers of C[C@@H](Cl)OC(F)(F)F, computed (isolated molecules, atoms numbered as in the SMILES, hydrogens last, machine-learned potential, ±0.004 eV)**

conformer: shape, relative energy (eV)
1: C1-C2-O4-C5 147°; C2-O4-C5-F6 178°, 0.000
2: C1-C2-O4-C5 -42°; C2-O4-C5-F6 76°, 0.106
3: C1-C2-O4-C5 -75°; C2-O4-C5-F6 37°, 0.151